**Computed geometry (gas phase, Å, at the energy minimum)**

N#CCNCCl, C3H5ClN2:

Rotational constants (GHz): 5.683, 1.535, 1.408

11
N#CCNCCl
H 1.89 0.13 -0.89
H -1.38 -1.62 0.94
N 0.26 -0.84 -0.03
C 0.13 1.12 -1.40
N -0.52 1.71 -2.15
C -0.95 -0.66 0.68
C 0.94 0.39 -0.42
Cl -0.76 0.22 2.27
H 0.90 -1.44 0.47
H -1.64 -0.06 0.10
H 1.13 1.06 0.42

O=C(Nc1ccco1)[C@]12CCCC[C@H]1CCC2, C14H19NO2:

Rotational constants (GHz): 1.021, 0.270, 0.255

36
O=C(Nc1ccco1)[C@]12CCCC[C@H]1CCC2
H 1.27 -1.07 1.37
C -0.23 0.68 0.27
C -1.24 -0.14 1.09
H -3.63 -0.57 -1.37
C -2.96 0.00 -0.72
H -1.56 3.66 -0.46
H -2.86 -1.54 0.80
C 3.96 -3.28 -0.95
H -2.59 1.59 -2.14
H -2.50 2.52 0.49
C 0.77 -0.22 -0.44
H -1.03 2.81 2.26
C -2.02 0.86 -1.57
C -0.97 1.58 -0.74
H -0.21 1.97 -1.42
C -1.49 2.74 0.12
H 4.42 -4.17 1.05
O 2.96 -2.69 0.96
H -0.73 -0.79 1.79
H -1.51 0.21 -2.28
C 0.49 1.71 1.16
H -1.83 0.55 1.69
C -0.51 2.87 1.31
H -3.60 0.64 -0.10
O 0.99 -0.18 -1.64
C -2.18 -0.94 0.19
H 0.80 1.29 2.12
H 1.39 2.05 0.64
C 3.00 -2.25 -1.24
H 2.75 -1.80 -2.18
H 4.61 -3.77 -1.65
C 2.44 -1.95 -0.04
H -1.60 -1.63 -0.42
H 0.01 3.83 1.30
C 3.91 -3.51 0.38
N 1.46 -1.07 0.38

O=C(Nc1ccco1)[C@]12CCCC[C@@H]1CCC2, C14H19NO2:

Rotational constants (GHz): 0.889, 0.302, 0.277

36
O=C(Nc1ccco1)[C@]12CCCC[C@@H]1CCC2
H -1.53 1.94 1.56
C -2.47 -1.43 -0.40
C 0.29 0.50 3.10
H 1.44 1.23 1.43
C -0.07 -0.88 2.55
C 2.83 1.09 -4.04
N 0.62 0.65 -1.42
C 1.62 0.42 -2.34
H -0.36 -1.54 3.37
H -2.14 0.50 -1.41
C 0.25 -0.24 -0.44
H 0.79 -1.33 2.05
H 0.13 1.53 -1.50
C -0.92 0.24 0.42
C -1.81 -1.98 0.89
H 2.53 -1.52 -2.06
H -0.53 0.86 3.73
H 1.17 0.43 3.75
C 0.55 1.52 1.99
H -2.53 -2.48 1.54
C -0.63 1.61 1.02
H -1.02 -2.69 0.65
O 1.81 1.46 -3.20
C -2.21 0.09 -0.40
H -3.54 -1.65 -0.45
H 0.75 2.50 2.42
H -2.01 -1.89 -1.28
H -2.04 -0.25 2.12
H 3.10 1.81 -4.78
C 3.27 -0.15 -3.71
H -3.01 0.62 0.12
O 0.81 -1.31 -0.34
C 2.48 -0.59 -2.60
H -0.44 2.37 0.26
H 4.06 -0.68 -4.20
C -1.22 -0.74 1.57

CP(C)[C@H]1CC[C@H]2CC[C@H](NC(=O)c3nnno3)[C@@H]2C1, C13H21N4O2P:

Rotational constants (GHz): 0.518, 0.165, 0.146

41
CP(C)[C@H]1CC[C@H]2CC[C@H](NC(=O)c3nnno3)[C@@H]2C1
C 4.15 0.25 1.27
H -2.74 1.20 1.71
H -0.88 -1.49 -0.06
N 5.27 1.61 2.41
H -2.55 1.94 -3.47
H 0.73 -1.81 3.32
H 0.81 -0.31 -1.48
C -2.20 0.66 0.93
H -0.32 0.71 1.94
C 0.11 -1.99 2.44
H -0.07 -1.11 -3.45
H 0.93 0.95 -0.27
O 3.26 -1.24 -0.35
H -2.63 2.15 -0.59
C -0.87 -0.44 -3.73
H -0.45 0.50 -4.09
C -0.96 0.96 -1.29
H -3.87 1.42 -2.40
H 1.23 -2.38 0.58
H -2.04 -1.78 2.16
N 4.07 0.94 2.36
C -1.20 -1.17 2.49
C -0.20 -0.75 0.38
N 6.00 1.33 1.43
C 3.09 -0.66 0.71
H -1.14 2.41 0.28
H -0.09 -3.06 2.41
H -2.89 -0.08 0.52
P -2.02 -0.18 -2.32
H -3.63 0.61 -3.94
C -0.98 -0.05 1.49
N 2.02 -0.74 1.50
H -1.43 -0.91 -4.55
C -3.11 1.08 -3.10
H 2.02 -0.18 2.34
C -1.77 1.63 -0.17
C 0.25 0.21 -0.70
O 5.29 0.41 0.62
C 0.85 -1.55 1.16
H -0.59 1.73 -1.97
H -1.43 -0.82 3.50